# Calculated electron affinities of radicals (isolated molecules, 298.15 K, from a machine-learned potential, ±2 kJ/mol)

radical	anion	electron affinity (kJ/mol)
[CH2]S(=O)(=O)CC#CCC(F)(F)F	[CH2-]S(=O)(=O)CC#CCC(F)(F)F	247
[CH2]S(=O)(=O)CC#CCBr	[CH2-]S(=O)(=O)CC#CCBr	248
CS(=O)(=O)[CH]C#CCC(F)(F)F	CS(=O)(=O)[CH-]C#CCC(F)(F)F	255